Relaxed molecules, calculated positions (pm). Atoms in the order of the SMILES, hydrogens last

C1: at (-20.6, 58.3, 141.0)
N2: at (51.9, -15.1, 38.8)
C3: at (82.0, -152.9, 70.4)
C4: at (-40.1, -235.1, 77.4)
N5: at (-138.0, -296.1, 84.8)
C6: at (56.9, 19.6, -93.7)
O7: at (98.4, -57.2, -178.8)
C8: at (9.1, 157.3, -133.6)
S9: at (-172.1, 162.2, -144.5)
H10: at (-22.9, 164.1, 118.1)
H11: at (30.7, 45.3, 236.3)
H12: at (-123.2, 22.5, 150.5)
H13: at (132.6, -158.1, 166.7)
H14: at (146.9, -192.8, -7.1)
H15: at (53.2, 179.9, -230.0)
H16: at (37.3, 234.8, -62.7)
H17: at (-182.0, 63.2, -233.9)

Bonds of each atom but hydrogen, with their lengths:
C1: N2 145.2, H10 108.3, H11 109.0, H12 109.1
N2: C1 145.2, C3 144.5, C6 137.1
C3: N2 144.5, C4 147.4, H13 108.9, H14 108.7
C4: C3 147.4, N5 115.6
N5: C4 115.6
C6: N2 137.1, O7 121.9, C8 151.1
O7: C6 121.9
C8: C6 151.1, S9 181.6, H15 108.4, H16 108.8
S9: C8 181.6, H17 133.8

Double bond: C6=O7
Triple bond: C4#N5

SMILES: CN(CC#N)C(=O)CS


C1: at (57.3, 217.0, 238.8)
C2: at (68.7, 97.8, 180.7)
C3: at (79.9, 79.3, 32.3)
O4: at (198.7, 8.2, -1.0)
C5: at (313.7, 76.5, 22.8)
C6: at (433.0, 21.7, 3.5)
F7: at (446.2, -104.8, -38.7)
C8: at (-37.2, 0.9, -22.5)
C9: at (-165.5, 53.7, -7.6)
C10: at (-276.0, -14.4, -56.0)
C11: at (-255.8, -136.2, -119.2)
N12: at (-372.3, -209.0, -171.0)
O13: at (-482.7, -160.2, -151.6)
O14: at (-351.9, -313.8, -230.3)
C15: at (-129.8, -191.1, -135.2)
C16: at (-19.9, -121.6, -86.1)
H17: at (56.7, 308.0, 180.1)
H18: at (47.7, 227.0, 346.0)
H19: at (69.5, 6.7, 239.4)
H20: at (82.2, 177.6, -16.1)
H21: at (306.6, 178.6, 57.7)
H22: at (525.9, 73.6, 19.9)
H23: at (-179.2, 148.4, 42.9)
H24: at (-376.0, 24.7, -45.6)
H25: at (-118.9, -286.1, -185.2)
H26: at (79.4, -162.2, -97.7)

Bonds of each atom but hydrogen, with their lengths:
C1: C2 133.1, H17 108.3, H18 108.1
C2: C1 133.1, C3 150.0, H19 108.4
C3: C2 150.0, O4 142.4, C8 151.2, H20 109.6
O4: C3 142.4, C5 135.9
C5: O4 135.9, C6 132.7, H21 108.1
C6: C5 132.7, F7 134.0, H22 107.7
F7: C6 134.0
C8: C3 151.2, C9 139.5, C16 139.1
C9: C8 139.5, C10 138.5, H23 108.2
C10: C9 138.5, C11 138.7, H24 107.9
C11: C10 138.7, N12 146.8, C15 138.4
N12: C11 146.8, O13 122.3, O14 122.1
O13: N12 122.3
O14: N12 122.1
C15: C11 138.4, C16 139.0, H25 107.9
C16: C8 139.1, C15 139.0, H26 107.9

Double bonds: C1=C2, C5=C6, N12=O13
Aromatic bonds: C8:C9, C8:C16, C9:C10, C10:C11, C11:C15, C15:C16

C3 [C@@H]: H20, O4, C8 clockwise seen from C2
C5=C6 Z: O4 and F7 on the same side

SMILES: C=C[C@@H](O/C=C\F)c1ccc([N+](=O)[O-])cc1


C1: at (-71.0, 272.5, -196.8)
C2: at (-90.4, 163.0, -95.0)
O3: at (-196.8, 104.0, -83.4)
N4: at (17.3, 133.8, -17.9)
C5: at (16.5, 27.3, 78.9)
C6: at (124.4, 30.6, 187.9)
C7: at (126.3, -123.8, 181.9)
C8: at (64.4, -115.1, 40.7)
C9: at (-38.7, -217.0, -1.2)
N10: at (-94.2, -182.5, -131.6)
H11: at (21.6, 328.0, -182.8)
H12: at (-155.5, 340.5, -190.9)
H13: at (-71.0, 227.6, -295.9)
H14: at (104.6, 179.0, -38.6)
H15: at (-83.6, 22.1, 121.7)
H16: at (217.5, 71.5, 148.5)
H17: at (100.5, 79.6, 282.0)
H18: at (222.2, -173.9, 192.4)
H19: at (55.5, -166.7, 252.8)
H20: at (142.5, -107.4, -35.3)
H21: at (9.1, -315.0, -8.6)
H22: at (-114.4, -224.1, 78.2)
H23: at (-155.7, -255.8, -163.9)
H24: at (-150.5, -98.5, -123.4)

Bonds of each atom but hydrogen, with their lengths:
C1: C2 150.8, H11 108.9, H12 108.6, H13 108.8
C2: C1 150.8, O3 122.2, N4 135.6
O3: C2 122.2
N4: C2 135.6, C5 143.9, H14 100.5
C5: N4 143.9, C6 153.4, C8 155.0, H15 109.0
C6: C5 153.4, C7 154.5, H16 109.1, H17 108.8
C7: C6 154.5, C8 154.4, H18 108.7, H19 109.0
C8: C5 155.0, C7 154.4, C9 150.9, H20 109.2
C9: C8 150.9, N10 145.9, H21 109.3, H22 109.9
N10: C9 145.9, H23 101.0, H24 101.5

Double bond: C2=O3

SMILES: CC(=O)N[C@@H]1CC[C@H]1CN